Enthalpies of isomers, computed (isolated molecules, 298.15 K)

C9H10ClNO3 (±3 kJ/mol):

isomer                  ΔH relative to the lowest isomer listed (kJ/mol)
NCOC(=O)OCc1ccc(Cl)cc1  0.0
Nc1ccc(COC(=O)OCCl)cc1  3.3

C6H7F3O3 (±2 kJ/mol):

isomer                             ΔH relative to the lowest isomer listed (kJ/mol)
C[C@@]1(C(=O)C(F)(F)F)CCOO1        343.6
COC(=O)[C@@H]1OC[C@H]1C(F)(F)F     131.3
O=C[C@@H]1COC[C@H]1OC(F)(F)F       112.4
COC(=O)[C@@H]1C[C@H]1OC(F)(F)F     100.7
O=C(O)[C@@H]1CC[C@@H](C(F)(F)F)O1  0.0

C5H10OS (±1.4 kJ/mol):

isomer             ΔH relative to the lowest isomer listed (kJ/mol)
CC/C=C/[S@@](C)=O  22.5
CC/C=C/OCS         0.0
COC/C=C/CS         18.5

C7H14F2OSi (±2 kJ/mol):

isomer                       ΔH relative to the lowest isomer listed (kJ/mol)
C[Si](C)(C)/C=C(\O)CC(F)F    0.0
C[Si](C)(C)/C=C/OCC(F)F      61.4
C[Si](C)(CC(F)F)[C@@H]1CCO1  102.1

C7H15NO (±1.7 kJ/mol):

isomer                  ΔH relative to the lowest isomer listed (kJ/mol)
CN(C)C1CCOCC1           99.5
CC[C@@H]1CCC[C@H](N)O1  0.0
CCN1CC[C@@H](OC)C1      105.1
CC[C@@H]1CCN(OC)C1      207.2

C12H19N2O4PS3 (±1.3 kJ/mol):

isomer                                               ΔH relative to the lowest isomer listed (kJ/mol)
CSC[P@@]([C@@H]1NCCS1)[C@](O)(Oc1ccccc1)S(N)(=O)=O   16.5
CSC[P@@]([C@@H]1NCCS1)[C@@](O)(Oc1ccccc1)S(N)(=O)=O  0.0
CSC[P@@]([C@H]1NCCS1)[C@](O)(Oc1ccccc1)S(N)(=O)=O    9.2
CSC[P@@]([C@H]1NCCS1)[C@@](O)(Oc1ccccc1)S(N)(=O)=O   1.1

C7H13NO (±1.7 kJ/mol):

isomer                   ΔH relative to the lowest isomer listed (kJ/mol)
CO/C=C/C=C/N(C)C         162.1
C=CCC(=O)CN(C)C          105.8
CNC(=O)CCC1CC1           25.0
CN(C)[C@@H]1C=C1CCO      262.6
COC[C@@H]1C=C1N(C)C      307.2
C[C@@H]1CCC[C@H](C=O)N1  0.0
COC1=CCC[C@@H]1CN        71.2
CC/C=N/C(=O)CCC          0.9
CN(C)CC(=O)C1CC1         116.4
C1CO[C@@H]2CCN[C@@H]2C1  29.2
C1CN[C@@H]2OCC[C@@H]2C1  7.5
C=CCO[C@@H](C=C)CN       158.2

C16H24N2S (±1.2 kJ/mol):

isomer                                        ΔH relative to the lowest isomer listed (kJ/mol)
C=C[C@@]1(C)CS[C@@H](CCCc2ccnc(C)n2)[C@H]1C   8.6
C=C[C@@]1(C)CS[C@H](CCCc2ccnc(C)n2)[C@H]1C    0.0
C=C[C@@]1(C)CS[C@H](CCCc2ccnc(C)n2)[C@@H]1C   11.9
C=C[C@@]1(C)CS[C@@H](CCCc2ccnc(C)n2)[C@@H]1C  1.6